# Computed reaction energies (isolated molecules, 298.15 K, ±0.7 kcal/mol)

reaction: reaction enthalpy (kcal/mol); Gibbs energy of reaction (kcal/mol)
CCc1cocc1CN + nitric acid (O[N+](=O)[O-]) = CCc1coc([N+](=O)[O-])c1CN + water (O): -27.5; -25.8
CCc1cocc1N + nitric acid (O[N+](=O)[O-]) = CCc1c(N)coc1[N+](=O)[O-] + water (O): -27.7; -26.2
CCc1cocc1N(C)C + chlorine (ClCl) = CCc1cocc1N(C)CCl + hydrogen chloride (Cl): -33.4; -32.8
CCc1cocc1NC(C)=O + nitric acid (O[N+](=O)[O-]) = CCc1c(NC(C)=O)coc1[N+](=O)[O-] + water (O): -27.0; -25.6
CCc1cocc1S(C)(=O)=O + nitric acid (O[N+](=O)[O-]) = CCc1c(S(C)(=O)=O)coc1[N+](=O)[O-] + water (O): -24.2; -22.6
CCc1cocc1[N+](=O)[O-] + nitric acid (O[N+](=O)[O-]) = CCc1c([N+](=O)[O-])coc1[N+](=O)[O-] + water (O): -22.8; -21.5
CN(C)c1cocc1Br + chlorine (ClCl) = CN(C)c1coc(Cl)c1Br + hydrogen chloride (Cl): -26.5; -26.1
CN(C)c1cocc1C#N + nitric acid (O[N+](=O)[O-]) = CN(C)c1coc([N+](=O)[O-])c1C#N + water (O): -21.0; -19.8
CN(C)c1cocc1C(C)(C)C + chlorine (ClCl) = CN(CCl)c1cocc1C(C)(C)C + hydrogen chloride (Cl): -34.8; -34.0
CN(C)c1cocc1C(F)(F)F + chlorine (ClCl) = CN(C)c1coc(Cl)c1C(F)(F)F + hydrogen chloride (Cl): -24.6; -23.9
CN(C)c1cocc1C(N)=O + chlorine (ClCl) = CN(CCl)c1cocc1C(N)=O + hydrogen chloride (Cl): -32.3; -31.7
CN(C)c1cocc1C1CC1 + hydrogen ([H][H]) = CC(C)c1cocc1N(C)C: -36.7; -28.4